# Computed conformers (gas phase, atoms numbered as in the SMILES, hydrogens last, ±0.004 eV)

## COc1cccc(C[C@@](N)(NC(=O)CF)[C@H](C)n2ccnc2)c1

conformer: shape | ΔE (eV)
1: C1-O2-C3-C4 2°; C6-C7-C8-C9 89°; C7-C8-C9-N10 -172°; C8-C9-N10-H32 174°; C8-C9-N11-C12 -65°; hydrogen bond N10-H···O13 2.29 Å | 0.000
2: C1-O2-C3-C4 0°; C6-C7-C8-C9 126°; C7-C8-C9-N10 64°; C8-C9-N10-H32 54°; C8-C9-N11-C12 -172°; hydrogen bond N10-H···O13 2.25 Å | 0.032
3: C1-O2-C3-C4 0°; C6-C7-C8-C9 114°; C7-C8-C9-N10 74°; C8-C9-N10-H32 -177°; C8-C9-N11-C12 41° | 0.081
4: C1-O2-C3-C4 1°; C6-C7-C8-C9 -91°; C7-C8-C9-N10 -68°; C8-C9-N10-H32 172°; C8-C9-N11-C12 -88° | 0.086
5: C1-O2-C3-C4 1°; C6-C7-C8-C9 96°; C7-C8-C9-N10 19°; C8-C9-N10-H32 67°; C8-C9-N11-C12 -67°; hydrogen bond N10-H···O13 2.22 Å | 0.132

## O=C(NCS)c1cccc(S)c1

1: O1-C2-N3-C4 7°; C2-N3-C4-S5 75°; N3-C4-S5-H16 -70°; O1-C2-C6-C7 160°; C9-C10-S11-H20 179° | 0.000
2: O1-C2-N3-C4 -7°; C2-N3-C4-S5 -75°; N3-C4-S5-H16 69°; O1-C2-C6-C7 -158°; C9-C10-S11-H20 -1° | 0.013
3: O1-C2-N3-C4 -7°; C2-N3-C4-S5 -74°; N3-C4-S5-H16 69°; O1-C2-C6-C7 23°; C9-C10-S11-H20 1° | 0.014
4: O1-C2-N3-C4 8°; C2-N3-C4-S5 77°; N3-C4-S5-H16 -70°; O1-C2-C6-C7 26°; C9-C10-S11-H20 -4° | 0.042
5: O1-C2-N3-C4 3°; C2-N3-C4-S5 -159°; N3-C4-S5-H16 69°; O1-C2-C6-C7 154°; C9-C10-S11-H20 -2° | 0.095